## Bond strengths, calculated (gas phase, 298.15 K, ±0.6 kcal/mol)

### C=CC(CC#N)CC(C=C)OC

bond	radicals formed	bond dissociation enthalpy (kcal/mol)
C-C	[CH]=C + C=CC(C[CH]CC#N)OC	100.5
C-C	C=C[CH]CC(C=C)OC + [CH2]C#N	69.2
C-C	[CH2]C(C=C)CC(C=C)OC + [C]#N	121.8
C-C	C=C[CH]CC#N + [CH2]C(C=C)OC	77.9
C-C	[CH2]C(C=C)CC#N + C=C[CH]OC	73.7
C-C	C=CC(CC#N)C[CH]OC + [CH]=C	96.9
C-O	C=C[CH]CC(C=C)CC#N + C[O]	73.4
C-O	C=CC([O])CC(C=C)CC#N + [CH3]	85.7
C-H	[CH]=CC(CC#N)CC(C=C)OC + [H]	111.1
C-H	C=[C]C(CC#N)CC(C=C)OC + [H]	108.2
C-H	C=C[C](CC#N)CC(C=C)OC + [H]	84.9
C-H	C=CC([CH]C#N)CC(C=C)OC + [H]	93.2
C-H	C=CC([CH]C(C=C)OC)CC#N + [H]	101.0
C-H	C=C[C](CC(C=C)CC#N)OC + [H]	81.9
C-H	C=[C]C(CC(C=C)CC#N)OC + [H]	109.6
C-H	[CH]=CC(CC(C=C)CC#N)OC + [H]	111.4
C-H	[CH2]OC(C=C)CC(C=C)CC#N + [H]	96.8

### C=CC(CC(=O)O)CC(C=C)OC(C)=O

bond	radicals formed	bond dissociation enthalpy (kcal/mol)
C-C	[CH]=C + C=CC(C[CH]CC(=O)O)OC(C)=O	98.6
C-C	C=C[CH]CC(C=C)OC(C)=O + [CH2]C(=O)O	70.2
C-C	[CH2]C(C=C)CC(C=C)OC(C)=O + O=[C]O	92.8
C-O	C=CC(C[C]=O)CC(C=C)OC(C)=O + [OH]	109.1
C-C	C=C[CH]CC(=O)O + [CH2]C(C=C)OC(C)=O	75.8
C-C	[CH2]C(C=C)CC(=O)O + C=C[CH]OC(C)=O	75.2
C-C	C=CC(C[CH]OC(C)=O)CC(=O)O + [CH]=C	100.0
C-O	C=C[CH]CC(C=C)CC(=O)O + CC([O])=O	75.3
C-O	C=CC([O])CC(C=C)CC(=O)O + C[C]=O	100.6
C-C	C=CC(CC(=O)O)CC(C=C)O[C]=O + [CH3]	93.2
C-H	[CH]=CC(CC(=O)O)CC(C=C)OC(C)=O + [H]	111.3
C-H	C=[C]C(CC(=O)O)CC(C=C)OC(C)=O + [H]	108.0
C-H	C=C[C](CC(=O)O)CC(C=C)OC(C)=O + [H]	84.8
C-H	C=CC([CH]C(=O)O)CC(C=C)OC(C)=O + [H]	94.2
O-H	C=CC(CC([O])=O)CC(C=C)OC(C)=O + [H]	108.9
C-H	C=CC([CH]C(C=C)OC(C)=O)CC(=O)O + [H]	99.6
C-H	C=C[C](CC(C=C)CC(=O)O)OC(C)=O + [H]	85.8
C-H	C=[C]C(CC(C=C)CC(=O)O)OC(C)=O + [H]	109.7
C-H	[CH]=CC(CC(C=C)CC(=O)O)OC(C)=O + [H]	110.6
C-H	[CH2]C(=O)OC(C=C)CC(C=C)CC(=O)O + [H]	98.6

### C=CC(CC(=O)O)CC(C=C)SC

bond	radicals formed	bond dissociation enthalpy (kcal/mol)
C-C	[CH]=C + C=CC(C[CH]CC(=O)O)SC	99.6
C-C	C=C[CH]CC(C=C)SC + [CH2]C(=O)O	71.5
C-C	[CH2]C(C=C)CC(C=C)SC + O=[C]O	93.1
C-O	C=CC(C[C]=O)CC(C=C)SC + [OH]	109.3
C-C	C=C[CH]CC(=O)O + [CH2]C(C=C)SC	74.7
C-C	[CH2]C(C=C)CC(=O)O + C=C[CH]SC	72.7
C-C	C=CC(C[CH]SC)CC(=O)O + [CH]=C	94.4
C-S	C=C[CH]CC(C=C)CC(=O)O + C[S]	59.7
C-S	C=CC([S])CC(C=C)CC(=O)O + [CH3]	75.0
C-H	[CH]=CC(CC(=O)O)CC(C=C)SC + [H]	111.5
C-H	C=[C]C(CC(=O)O)CC(C=C)SC + [H]	107.9
C-H	C=C[C](CC(=O)O)CC(C=C)SC + [H]	84.5
C-H	C=CC([CH]C(=O)O)CC(C=C)SC + [H]	94.5
O-H	C=CC(CC([O])=O)CC(C=C)SC + [H]	109.6
C-H	C=CC([CH]C(C=C)SC)CC(=O)O + [H]	99.3
C-H	C=C[C](CC(C=C)CC(=O)O)SC + [H]	82.1
C-H	C=[C]C(CC(C=C)CC(=O)O)SC + [H]	109.1
C-H	[CH]=CC(CC(C=C)CC(=O)O)SC + [H]	111.3
C-H	[CH2]SC(C=C)CC(C=C)CC(=O)O + [H]	94.1

### C=CC(CC(C)=O)CC(C=C)[Si](C)(C)C

bond	radicals formed	bond dissociation enthalpy (kcal/mol)
C-C	[CH]=C + C=CC(C[CH]CC(C)=O)[Si](C)(C)C	99.8
C-C	C=C[CH]CC(C=C)[Si](C)(C)C + [CH2]C(C)=O	69.8
C-C	[CH2]C(C=C)CC(C=C)[Si](C)(C)C + C[C]=O	83.8
C-C	C=CC(C[C]=O)CC(C=C)[Si](C)(C)C + [CH3]	84.6
C-C	C=C[CH]CC(C)=O + [CH2]C(C=C)[Si](C)(C)C	72.7
C-C	[CH2]C(C=C)CC(C)=O + C=C[CH][Si](C)(C)C	74.1
C-C	C=CC(C[CH][Si](C)(C)C)CC(C)=O + [CH]=C	97.2
C-Si	C=C[CH]CC(C=C)CC(C)=O + C[Si](C)C	76.0
C-Si	C=CC(CC(C)=O)CC(C=C)[Si](C)C + [CH3]	91.6
C-H	[CH]=CC(CC(C)=O)CC(C=C)[Si](C)(C)C + [H]	111.3
C-H	C=[C]C(CC(C)=O)CC(C=C)[Si](C)(C)C + [H]	107.0
C-H	C=C[C](CC(C)=O)CC(C=C)[Si](C)(C)C + [H]	83.6
C-H	C=CC([CH]C(C)=O)CC(C=C)[Si](C)(C)C + [H]	91.4
C-H	[CH2]C(=O)CC(C=C)CC(C=C)[Si](C)(C)C + [H]	96.2
C-H	C=CC([CH]C(C=C)[Si](C)(C)C)CC(C)=O + [H]	96.0
C-H	C=C[C](CC(C=C)CC(C)=O)[Si](C)(C)C + [H]	83.4
C-H	C=[C]C(CC(C=C)CC(C)=O)[Si](C)(C)C + [H]	106.6
C-H	[CH]=CC(CC(C=C)CC(C)=O)[Si](C)(C)C + [H]	111.4
C-H	[CH2][Si](C)(C)C(C=C)CC(C=C)CC(C)=O + [H]	100.6

### C=CC(CC(C=C)B(O)O)OC(C)=O

bond	radicals formed	bond dissociation enthalpy (kcal/mol)
C-C	[CH]=C + C=CC(C[CH]OC(C)=O)B(O)O	100.9
C-C	C=C[CH]OC(C)=O + [CH2]C(C=C)B(O)O	76.5
C-C	[CH2]C(C=C)OC(C)=O + C=C[CH]B(O)O	74.6
C-C	C=CC(C[CH]B(O)O)OC(C)=O + [CH]=C	95.8
C-B	C=C[CH]CC(C=C)OC(C)=O + O[B]O	89.6
B-O	C=CC([B]O)CC(C=C)OC(C)=O + [OH]	150.1
C-O	C=C[CH]CC(C=C)B(O)O + CC([O])=O	77.4
C-O	C=CC([O])CC(C=C)B(O)O + C[C]=O	103.0
C-C	C=CC(CC(C=C)B(O)O)O[C]=O + [CH3]	95.1
C-H	[CH]=CC(CC(C=C)B(O)O)OC(C)=O + [H]	111.6
C-H	C=[C]C(CC(C=C)B(O)O)OC(C)=O + [H]	110.1
C-H	C=C[C](CC(C=C)B(O)O)OC(C)=O + [H]	84.8
C-H	C=CC([CH]C(C=C)B(O)O)OC(C)=O + [H]	98.3
C-H	C=C[C](CC(C=C)OC(C)=O)B(O)O + [H]	82.4
C-H	C=[C]C(CC(C=C)OC(C)=O)B(O)O + [H]	107.9
C-H	[CH]=CC(CC(C=C)OC(C)=O)B(O)O + [H]	111.0
O-H	C=CC(CC(C=C)B([O])O)OC(C)=O + [H]	115.0
C-H	[CH2]C(=O)OC(C=C)CC(C=C)B(O)O + [H]	98.0

### C=CC(CC(C=C)C(=C)C)NC(C)=O

bond	radicals formed	bond dissociation enthalpy (kcal/mol)
C-C	[CH]=C + C=CC(C[CH]NC(C)=O)C(=C)C	95.2
C-C	C=C[CH]NC(C)=O + [CH2]C(C=C)C(=C)C	70.9
C-C	[CH2]C(C=C)NC(C)=O + C=C[CH]C(=C)C	67.2
C-C	C=CC(C[CH]C(=C)C)NC(C)=O + [CH]=C	86.4
C-C	C=C[CH]CC(C=C)NC(C)=O + C=[C]C	83.8
C-C	C=[C]C(C=C)CC(C=C)NC(C)=O + [CH3]	99.7
C-N	C=C[CH]CC(C=C)C(=C)C + CC([NH])=O	82.3
C-N	C=CC([NH])CC(C=C)C(=C)C + C[C]=O	97.6
C-C	C=CC(CC(C=C)C(=C)C)N[C]=O + [CH3]	88.4
C-H	[CH]=CC(CC(C=C)C(=C)C)NC(C)=O + [H]	111.5
C-H	C=[C]C(CC(C=C)C(=C)C)NC(C)=O + [H]	108.1
C-H	C=C[C](CC(C=C)C(=C)C)NC(C)=O + [H]	81.7
C-H	C=CC([CH]C(C=C)C(=C)C)NC(C)=O + [H]	100.6
C-H	C=C[C](CC(C=C)NC(C)=O)C(=C)C + [H]	78.6
C-H	C=[C]C(CC(C=C)NC(C)=O)C(=C)C + [H]	107.3
C-H	[CH]=CC(CC(C=C)NC(C)=O)C(=C)C + [H]	111.3
C-H	[CH]=C(C)C(C=C)CC(C=C)NC(C)=O + [H]	112.0
C-H	[CH2]C(=C)C(C=C)CC(C=C)NC(C)=O + [H]	89.1
N-H	C=CC(CC(C=C)C(=C)C)[N]C(C)=O + [H]	107.1
C-H	[CH2]C(=O)NC(C=C)CC(C=C)C(=C)C + [H]	98.2